Computed bond lengths and angles (isolated molecules, atoms numbered as in the SMILES, hydrogens last)

C1CC[C@@H]2[C@@H](C1)CS[C@@H]1CCOCC[C@@H]21

| bond | length (Å) |
| --- | --- |
| C1-C2 | 1.519 |
| C2-C3 | 1.531 |
| C3-C4 | 1.548 |
| C4-C5 | 1.531 |
| C5-C6 | 1.542 |
| C5-C7 | 1.518 |
| C7-S8 | 1.793 |
| S8-C9 | 1.813 |
| C9-C10 | 1.532 |
| C10-C11 | 1.521 |
| C11-O12 | 1.413 |
| O12-C13 | 1.415 |
| C13-C14 | 1.519 |
| C14-C15 | 1.538 |
| C6-C1 | 1.532 |
| C15-C9 | 1.537 |
| C15-C4 | 1.546 |
| C1-H16 | 1.090 |
| C1-H17 | 1.093 |
| C2-H18 | 1.090 |
| C2-H19 | 1.093 |
| C3-H20 | 1.091 |
| C3-H21 | 1.093 |
| C4-H22 | 1.099 |
| C5-H23 | 1.095 |
| C6-H24 | 1.092 |
| C6-H25 | 1.093 |
| C7-H26 | 1.093 |
| C7-H27 | 1.091 |
| C9-H28 | 1.095 |
| C10-H29 | 1.093 |
| C10-H30 | 1.091 |
| C11-H31 | 1.096 |
| C11-H32 | 1.089 |
| C13-H33 | 1.095 |
| C13-H34 | 1.090 |
| C14-H35 | 1.094 |
| C14-H36 | 1.091 |
| C15-H37 | 1.098 |

| angle | value (degrees) |
| --- | --- |
| C2-C1-C6 | 109.4 |
| C1-C2-C3 | 109.7 |
| C2-C3-C4 | 113.8 |
| C3-C4-C5 | 109.3 |
| C3-C4-C15 | 109.6 |
| C5-C4-C15 | 115.9 |
| C4-C5-C6 | 110.6 |
| C4-C5-C7 | 112.8 |
| C6-C5-C7 | 108.2 |
| C5-C6-C1 | 113.5 |
| C5-C7-S8 | 113.0 |
| C7-S8-C9 | 98.2 |
| S8-C9-C10 | 104.7 |
| S8-C9-C15 | 111.5 |

C1CC[C@@H]2[C@@H](C1)CS[C@@H]1CCOCC[C@H]21

| bond | length (Å) |
| --- | --- |
| C1-C2 | 1.531 |
| C2-C3 | 1.525 |
| C3-C4 | 1.548 |
| C4-C5 | 1.533 |
| C5-C6 | 1.526 |
| C5-C7 | 1.519 |
| C7-S8 | 1.803 |
| S8-C9 | 1.817 |
| C9-C10 | 1.539 |
| C10-C11 | 1.524 |
| C11-O12 | 1.415 |
| O12-C13 | 1.412 |
| C13-C14 | 1.523 |
| C14-C15 | 1.530 |
| C6-C1 | 1.540 |
| C15-C9 | 1.533 |
| C15-C4 | 1.537 |
| C1-H16 | 1.091 |
| C1-H17 | 1.091 |
| C2-H18 | 1.092 |
| C2-H19 | 1.091 |
| C3-H20 | 1.093 |
| C3-H21 | 1.092 |
| C4-H22 | 1.098 |
| C5-H23 | 1.095 |
| C6-H24 | 1.094 |
| C6-H25 | 1.091 |
| C7-H26 | 1.093 |
| C7-H27 | 1.091 |
| C9-H28 | 1.093 |
| C10-H29 | 1.091 |
| C10-H30 | 1.093 |
| C11-H31 | 1.097 |
| C11-H32 | 1.089 |
| C13-H33 | 1.099 |
| C13-H34 | 1.089 |
| C14-H35 | 1.092 |
| C14-H36 | 1.092 |
| C15-H37 | 1.098 |

| angle | value (degrees) |
| --- | --- |
| C2-C1-C6 | 111.8 |
| C1-C2-C3 | 110.9 |
| C2-C3-C4 | 112.7 |
| C3-C4-C5 | 111.4 |
| C3-C4-C15 | 112.3 |
| C5-C4-C15 | 113.7 |
| C4-C5-C6 | 108.9 |
| C4-C5-C7 | 110.2 |
| C6-C5-C7 | 111.4 |
| C5-C6-C1 | 111.6 |
| C5-C7-S8 | 112.1 |
| C7-S8-C9 | 100.1 |
| S8-C9-C10 | 105.3 |
| S8-C9-C15 | 112.9 |

C1CC[C@@H]2[C@@H](C1)CS[C@H]1CCOCC[C@@H]21

| bond | length (Å) |
| --- | --- |
| C1-C2 | 1.521 |
| C2-C3 | 1.524 |
| C3-C4 | 1.533 |
| C4-C5 | 1.535 |
| C5-C6 | 1.529 |
| C5-C7 | 1.519 |
| C7-S8 | 1.798 |
| S8-C9 | 1.812 |
| C9-C10 | 1.534 |
| C10-C11 | 1.522 |
| C11-O12 | 1.410 |
| O12-C13 | 1.417 |
| C13-C14 | 1.525 |
| C14-C15 | 1.546 |
| C6-C1 | 1.522 |
| C15-C9 | 1.537 |
| C15-C4 | 1.542 |
| C1-H16 | 1.094 |
| C1-H17 | 1.091 |
| C2-H18 | 1.094 |
| C2-H19 | 1.091 |
| C3-H20 | 1.096 |
| C3-H21 | 1.089 |
| C4-H22 | 1.100 |
| C5-H23 | 1.097 |
| C6-H24 | 1.093 |
| C6-H25 | 1.096 |
| C7-H26 | 1.093 |
| C7-H27 | 1.091 |
| C9-H28 | 1.093 |
| C10-H29 | 1.092 |
| C10-H30 | 1.091 |
| C11-H31 | 1.089 |
| C11-H32 | 1.099 |
| C13-H33 | 1.089 |
| C13-H34 | 1.096 |
| C14-H35 | 1.091 |
| C14-H36 | 1.093 |
| C15-H37 | 1.095 |

| angle | value (degrees) |
| --- | --- |
| C2-C1-C6 | 110.1 |
| C1-C2-C3 | 111.2 |
| C2-C3-C4 | 112.5 |
| C3-C4-C5 | 109.1 |
| C3-C4-C15 | 110.6 |
| C5-C4-C15 | 114.2 |
| C4-C5-C6 | 110.9 |
| C4-C5-C7 | 112.2 |
| C6-C5-C7 | 109.8 |
| C5-C6-C1 | 111.8 |
| C5-C7-S8 | 112.0 |
| C7-S8-C9 | 98.4 |
| S8-C9-C10 | 113.3 |
| S8-C9-C15 | 111.9 |